# Tautomeric equilibria (computed, isolated molecules, 298.15 K, machine-learned potential, ±1.7 kJ/mol)

tautomer A: tautomer B | ΔH (A to B) (kJ/mol) | ΔG (A to B) (kJ/mol) | B at equilibrium (%)
c1nc2c([nH]1)CCNC2: c1nc2c([nH]1)CNCC2 | 1.5 | 1.4 | 36